# Enthalpies of homolysis of C=CC(C#CC)NC=Cc1ccc([N+](=O)[O-])cc1, calculated (isolated molecules, 298.15 K, some bonds left out, ±0.7 kcal/mol)

bond  radicals formed                                                enthalpy of homolysis (kcal/mol)
C-N   C=C[CH]C#CC + [NH]C=Cc1ccc([N+](=O)[O-])cc1                    45.3
C-H   C=C[C](C#CC)NC=Cc1ccc([N+](=O)[O-])cc1 + hydrogen atom, [H]    70.2
C-C   vinyl radical, [CH]=C + CC#C[CH]NC=Cc1ccc([N+](=O)[O-])cc1     81.1
N-H   C=CC(C#CC)[N]C=Cc1ccc([N+](=O)[O-])cc1 + hydrogen atom, [H]    82.3
C-H   [CH2]C#CC(C=C)NC=Cc1ccc([N+](=O)[O-])cc1 + hydrogen atom, [H]  91.4
C-C   C=C[CH]NC=Cc1ccc([N+](=O)[O-])cc1 + [C]#CC                     101.1
C-N   C=CC([NH])C#CC + [CH]=Cc1ccc([N+](=O)[O-])cc1                  102.7
C-H   C=CC(C#CC)NC=[C]c1ccc([N+](=O)[O-])cc1 + hydrogen atom, [H]    105.0
C-H   C=CC(C#CC)N[C]=Cc1ccc([N+](=O)[O-])cc1 + hydrogen atom, [H]    106.0
C-H   C=[C]C(C#CC)NC=Cc1ccc([N+](=O)[O-])cc1 + hydrogen atom, [H]    110.3
C-H   C=CC(C#CC)NC=Cc1[c]cc([N+](=O)[O-])cc1 + hydrogen atom, [H]    111.2
C-H   [CH]=CC(C#CC)NC=Cc1ccc([N+](=O)[O-])cc1 + hydrogen atom, [H]   112.2
C-H   C=CC(C#CC)NC=Cc1c[c]c([N+](=O)[O-])cc1 + hydrogen atom, [H]    115.1
C-C   [CH]=CNC(C#CC)C=C + O=[N+]([O-])c1cc[c]cc1                     121.6
C-C   [C]#CC(C=C)NC=Cc1ccc([N+](=O)[O-])cc1 + methyl radical, [CH3]  125.8